Vibrations of COC(=O)N(C(=O)O)c1ccc(C#N)cc1, C10H8N2O4 (calculated, isolated molecules, harmonic)

Frequencies (harmonic, cm-1): 25, 48, 64, 84, 110, 132, 139, 160, 185, 188, 277, 302, 401, 411, 417, 426, 462, 496, 548, 555, 567, 656, 698, 745, 766, 781, 789, 828, 843, 845, 857, 969, 981, 987, 1012, 1044, 1124, 1162, 1188, 1194, 1218, 1224, 1236, 1308, 1318, 1333, 1388, 1440, 1486, 1499, 1502, 1509, 1550, 1622, 1659, 1742, 1866, 2282, 3076, 3165, 3195, 3202, 3206, 3217, 3219, 3383
Zero-point energy: 109.1 kcal/mol
Entropy at 298.15 K (vibrations below 60 cm^-1 counted as 60): 505.1 J/(mol K)
Rotational constants (GHz): 0.984, 0.325, 0.266